## Reaction enthalpies from bond strengths (computed, isolated molecules, 298.15 K, bond dissociation enthalpies in kJ/mol, machine-learned potential, ±2 kJ/mol)

O=C(O)c1nc([N+](=O)[O-])co1 + CCl → COC(=O)c1nc([N+](=O)[O-])co1 + Cl: ΔH 8 kJ/mol
  broken: O-H in O=C(O)c1nc([N+](=O)[O-])co1 471, C-Cl in CCl 350
  formed: O-C in COC(=O)c1nc([N+](=O)[O-])co1 382, H-Cl in Cl 431

O=Cc1coc(C(F)(F)F)n1 + S → O=Cc1coc(S)n1 + FC(F)F: ΔH 2 kJ/mol
  broken: C-C in O=Cc1coc(C(F)(F)F)n1 462, S-H in S 380
  formed: C-S in O=Cc1coc(S)n1 394, C-H in FC(F)F 446